## Reaction thermochemistry, calculated (isolated molecules, 298.15 K, from a machine-learned potential, ±0.6 kcal/mol)

{"reaction": "CC(C)c1nn[nH]n1 + ClCl (chlorine) ⇌ CC(CCl)c1nn[nH]n1 + Cl (hydrogen chloride)", "type": "chlorination of a saturated carbon", "heat_of_reaction_kcal_per_mol": -28.1, "gibbs_energy_of_reaction_kcal_per_mol": -27.6}
{"reaction": "CC(C)c1nn[nH]n1 + C (methane) ⇌ CC (ethane) + CCc1nn[nH]n1", "type": "exchange of groups with methane", "heat_of_reaction_kcal_per_mol": 4.1, "gibbs_energy_of_reaction_kcal_per_mol": 3.0}
{"reaction": "CC(C)c1nn[nH]n1 + ClCl (chlorine) ⇌ CC(C)(Cl)c1nn[nH]n1 + Cl (hydrogen chloride)", "type": "chlorination of a saturated carbon", "heat_of_reaction_kcal_per_mol": -29.5, "gibbs_energy_of_reaction_kcal_per_mol": -28.5}